Conformers of CC#CCCCF (calculated, isolated molecules, atoms numbered as in the SMILES, hydrogens last, ±0.1 kcal/mol):

{"conformer": "1", "shape": "C3-C4-C5-C6 -64°; C4-C5-C6-F7 -63°", "energy_above_the_lowest_kcal_per_mol": 0.00}
{"conformer": "2", "shape": "C3-C4-C5-C6 -178°; C4-C5-C6-F7 -62°", "energy_above_the_lowest_kcal_per_mol": 0.55}
{"conformer": "3", "shape": "C3-C4-C5-C6 -63°; C4-C5-C6-F7 -180°", "energy_above_the_lowest_kcal_per_mol": 0.74}
{"conformer": "4", "shape": "C3-C4-C5-C6 180°; C4-C5-C6-F7 180°", "energy_above_the_lowest_kcal_per_mol": 1.28}
{"conformer": "5", "shape": "C3-C4-C5-C6 -73°; C4-C5-C6-F7 70°", "energy_above_the_lowest_kcal_per_mol": 2.76}

16
CC#CCCCF conformer 1, 0.00 kcal/mol
C 2.5374 1.6774 -0.7052
C 1.2298 1.0291 -0.7515
C 0.1503 0.4926 -0.8053
C -1.1571 -0.1642 -0.8186
C -1.6548 -0.4923 0.5910
C -0.7713 -1.4854 1.3012
F -0.7910 -2.6984 0.6175
H 3.1168 1.3169 0.1428
H 2.4321 2.7564 -0.6096
H 3.1021 1.4702 -1.6123
H -1.8802 0.4813 -1.3174
H -1.0961 -1.0840 -1.4007
H -2.6664 -0.8957 0.5351
H -1.6923 0.4194 1.1896
H 0.2632 -1.1452 1.3297
H -1.1226 -1.6780 2.3138

16
CC#CCCCF conformer 2, 0.55 kcal/mol
C 2.6878 -1.7934 1.3989
C 1.7255 -1.0373 0.6021
C 0.9354 -0.4146 -0.0638
C -0.0511 0.3337 -0.8410
C -1.3177 0.6252 -0.0366
C -2.3486 1.3645 -0.8500
F -1.8448 2.5998 -1.2438
H 2.1778 -2.5024 2.0484
H 3.2815 -1.1286 2.0234
H 3.3668 -2.3512 0.7566
H 0.3844 1.2733 -1.1809
H -0.3119 -0.2350 -1.7365
H -1.0658 1.2089 0.8489
H -1.7595 -0.3116 0.3076
H -2.6057 0.8182 -1.7583
H -3.2540 1.5506 -0.2749

16
CC#CCCCF conformer 3, 0.74 kcal/mol
C 0.8822 -1.9904 -2.2524
C 0.3229 -1.4149 -1.0325
C -0.1414 -0.9504 -0.0206
C -0.7105 -0.3547 1.1898
C -0.9520 1.1505 1.0543
C 0.3371 1.9020 0.8344
F 0.0711 3.2614 0.7251
H 0.1197 -2.0734 -3.0243
H 1.2809 -2.9847 -2.0608
H 1.6888 -1.3700 -2.6384
H -0.0433 -0.5458 2.0331
H -1.6535 -0.8494 1.4220
H -1.4293 1.5225 1.9610
H -1.6240 1.3438 0.2185
H 1.0211 1.7687 1.6736
H 0.8302 1.5846 -0.0828

16
CC#CCCCF conformer 4, 1.28 kcal/mol
C 2.3742 -2.1612 -1.4523
C 1.4881 -1.3599 -0.6123
C 0.7603 -0.7015 0.0885
C -0.1399 0.1132 0.9023
C -1.0611 0.9844 0.0473
C -1.9833 1.8031 0.9159
F -2.8037 2.5907 0.1206
H 2.6075 -1.6364 -2.3766
H 1.9082 -3.1103 -1.7096
H 3.3092 -2.3710 -0.9362
H -0.7381 -0.5406 1.5409
H 0.4509 0.7454 1.5688
H -1.6531 0.3555 -0.6167
H -0.4654 1.6504 -0.5761
H -2.6287 1.1669 1.5226
H -1.4251 2.4712 1.5728